**Reaction energies (computed, gas phase, 298.15 K, ±0.7 kcal/mol)**

reaction: type, ΔH (kcal/mol), Gibbs energy of reaction (kcal/mol)
- CC(C)N1CC(CN)CC1=O + ClCl ⇌ CC(C)N1C(=O)CC(CN)C1Cl + Cl: chlorination of a saturated carbon, -33.5, -32.6
- CC(C)N1CC(CN)CC1=O + ClCl ⇌ CC(CCl)N1CC(CN)CC1=O + Cl: chlorination of a saturated carbon, -28.1, -27.2
- CC(C)N1CC(CN)CC1=O + C ⇌ CC1CC(=O)N(C(C)C)C1 + CN: exchange of groups with methane, 5.3, 3.3
- CC(C)N1CC(CO)CC1=O ⇌ CC(C)N1CC(C=O)CC1=O + [H][H]: loss of hydrogen from the alcohol, 17.9, 9.2
- CC(C)N1CC(CO)CC1=O + ClCl ⇌ CC(CCl)N1CC(CO)CC1=O + Cl: chlorination of a saturated carbon, -28.7, -27.8
- CC(C)N1CC(CO)CC1=O ⇌ C=C1CC(=O)N(C(C)C)C1 + O: loss of water, 8.5, -2.9
- CC(C)N1CC(CO)CC1=O + ClCl ⇌ CC(C)N1CC(Cl)(CO)CC1=O + Cl: chlorination of a saturated carbon, -32.7, -31.6